**Computed conformers (isolated molecules, atoms numbered as in the SMILES, hydrogens last, machine-learned potential, ±0.4 kJ/mol)**

C=CN1CCN(Cl)CC1:

conformer: shape, energy above the lowest (kJ/mol)
1: C1-C2-N3-C4 142°, 0.00
2: C1-C2-N3-C4 143°, 6.33
3: C1-C2-N3-C4 153°, 31.73

C=CN1CCN(NC(C)=O)CC1:

1: C1-C2-N3-C4 9°; C5-N6-N7-C8 122°; N6-N7-C8-C9 -2°, 0.00
2: C1-C2-N3-C4 143°; C5-N6-N7-C8 64°; N6-N7-C8-C9 178°, 2.34
3: C1-C2-N3-C4 -147°; C5-N6-N7-C8 -112°; N6-N7-C8-C9 -6°, 5.56
4: C1-C2-N3-C4 -8°; C5-N6-N7-C8 -154°; N6-N7-C8-C9 -172°, 9.05
5: C1-C2-N3-C4 -143°; C5-N6-N7-C8 -116°; N6-N7-C8-C9 -2°, 9.86

C=CN1CCN(OC(C)=O)CC1:

1: C1-C2-N3-C4 143°; C5-N6-O7-C8 -157°; N6-O7-C8-C9 175°, 0.00
2: C1-C2-N3-C4 -13°; C5-N6-O7-C8 86°; N6-O7-C8-C9 178°, 5.28
3: C1-C2-N3-C4 -8°; C5-N6-O7-C8 -124°; N6-O7-C8-C9 0°, 7.01
4: C1-C2-N3-C4 8°; C5-N6-O7-C8 -125°; N6-O7-C8-C9 180°, 10.22
5: C1-C2-N3-C4 -143°; C5-N6-O7-C8 -62°; N6-O7-C8-C9 180°, 13.56